Calculated vibrations (isolated molecules, harmonic)

Cc1ccc([C@H]2CC[C@@H](CCO)C2)cc1, C14H20O:

Harmonic vibrations (cm^-1): 16, 25, 32, 39, 71, 113, 160, 191, 194, 233, 263, 287, 334, 354, 384, 414, 426, 483, 526, 542, 562, 620, 656, 719, 734, 805, 824, 829, 850, 856, 898, 927, 941, 957, 959, 977, 982, 1007, 1012, 1039, 1057, 1060, 1065, 1101, 1118, 1126, 1141, 1172, 1181, 1202, 1223, 1239, 1243, 1254, 1262, 1280, 1296, 1312, 1320, 1333, 1337, 1338, 1354, 1378, 1383, 1413, 1417, 1446, 1455, 1477, 1489, 1496, 1498, 1503, 1513, 1530, 1554, 1622, 1665, 3006, 3014, 3017, 3020, 3037, 3042, 3046, 3047, 3060, 3074, 3089, 3096, 3102, 3108, 3124, 3157, 3162, 3175, 3180, 3860
Zero-point energy: 195.2 kcal/mol
Entropy at 298.15 K (vibrations below 60 cm^-1 counted as 60): 517.5 J/(mol K)
Rotational constants (GHz): 1.435, 0.242, 0.235

CO[C@H]1CC[C@H](N)C1=O, C6H11NO2:

Harmonic vibrations (cm^-1): 38, 110, 176, 182, 232, 257, 268, 320, 388, 413, 495, 552, 577, 721, 756, 855, 910, 925, 952, 992, 1031, 1089, 1112, 1162, 1180, 1184, 1193, 1204, 1234, 1252, 1313, 1318, 1321, 1366, 1377, 1404, 1480, 1497, 1500, 1512, 1525, 1650, 1802, 2937, 2966, 3011, 3056, 3062, 3099, 3118, 3132, 3151, 3499, 3595
Zero-point energy: 107.9 kcal/mol
Entropy at 298.15 K (vibrations below 60 cm^-1 counted as 60): 392.5 J/(mol K)
Rotational constants (GHz): 2.867, 1.270, 0.931